# Enthalpies of homolysis, calculated (gas phase, 298.15 K, some bonds left out, machine-learned potential, ±0.02 eV)

## CSC(N)C(=O)OCCc1ccccc1

bond: radicals formed | enthalpy of homolysis (eV)
C-S: C[S] + N[CH]C(=O)OCCc1ccccc1 | 2.424
C-N: CS[CH]C(=O)OCCc1ccccc1 + amino radical ([NH2]) | 3.257
C-S: methyl radical ([CH3]) + NC([S])C(=O)OCCc1ccccc1 | 3.295
C-C: [CH2]OC(=O)C(N)SC + benzyl radical ([CH2]c1ccccc1) | 3.447
C-H: CS[C](N)C(=O)OCCc1ccccc1 + hydrogen atom ([H]) | 3.529
C-C: CS[CH]N + O=[C]OCCc1ccccc1 | 3.671
C-H: CSC(N)C(=O)OC[CH]c1ccccc1 + hydrogen atom ([H]) | 3.893
C-H: [CH2]SC(N)C(=O)OCCc1ccccc1 + hydrogen atom ([H]) | 4.125
C-H: CSC(N)C(=O)O[CH]Cc1ccccc1 + hydrogen atom ([H]) | 4.296
N-H: CSC([NH])C(=O)OCCc1ccccc1 + hydrogen atom ([H]) | 4.394
C-O: CSC(N)[C]=O + [O]CCc1ccccc1 | 4.433
C-C: [CH2]COC(=O)C(N)SC + phenyl radical ([c]1ccccc1) | 4.556
C-H: CSC(N)C(=O)OCCc1c[c]ccc1 + hydrogen atom ([H]) | 4.884
C-H: CSC(N)C(=O)OCCc1cc[c]cc1 + hydrogen atom ([H]) | 4.893
C-H: CSC(N)C(=O)OCCc1[c]cccc1 + hydrogen atom ([H]) | 4.902

## CC(=O)OC(=O)CCC#N

C-C: [CH2]C(=O)OC(C)=O + [CH2]C#N | 3.368
C-O: CC([O])=O + N#CCC[C]=O | 3.879
C-C: CC(=O)O[C]=O + [CH2]CC#N | 3.886
C-O: acetyl radical (C[C]=O) + N#CCCC([O])=O | 3.943
C-C: methyl radical ([CH3]) + N#CCCC(=O)O[C]=O | 3.956
C-H: CC(=O)OC(=O)C[CH]C#N + hydrogen atom ([H]) | 4.061
C-H: CC(=O)OC(=O)[CH]CC#N + hydrogen atom ([H]) | 4.109
C-H: [CH2]C(=O)OC(=O)CCC#N + hydrogen atom ([H]) | 4.234
C-C: [CH2]CC(=O)OC(C)=O + [C]#N | 5.191